## Bonds broken and formed (calculated, isolated molecules, 298.15 K, bond dissociation enthalpies in kJ/mol, ±2 kJ/mol)

COc1ncccc1C + Cl (hydrogen chloride) → COc1ncccc1Cl + C (methane)
Broken: C-C in COc1ncccc1C 443.5, Cl-H in Cl (hydrogen chloride) 431.1
Formed: C-Cl in COc1ncccc1Cl 403.8, C-H in C (methane) 438.0
ΔH = 874.6 - 841.8 = 32.8 kJ/mol

CS(=O)c1ccccn1 (2-methylsulfinylpyridine) + Br (hydrogen bromide) → CS(=O)c1ccc(Br)cn1 + [H][H] (hydrogen)
Broken: C-H in CS(=O)c1ccccn1 (2-methylsulfinylpyridine) 476.6, Br-H in Br (hydrogen bromide) 364.7
Formed: C-Br in CS(=O)c1ccc(Br)cn1 342.8, H-H in [H][H] (hydrogen) 435.4
ΔH = 841.3 - 778.2 = 63.1 kJ/mol

CS(=O)c1cccnc1 (3-methylsulfinylpyridine) + Br (hydrogen bromide) → CS(=O)c1cnccc1Br + [H][H] (hydrogen)
Broken: C-H in CS(=O)c1cccnc1 (3-methylsulfinylpyridine) 471.1, Br-H in Br (hydrogen bromide) 364.7
Formed: C-Br in CS(=O)c1cnccc1Br 337.8, H-H in [H][H] (hydrogen) 435.4
ΔH = 835.8 - 773.2 = 62.6 kJ/mol

CSc1ncccc1C + C (methane) → CCc1cccnc1SC + [H][H] (hydrogen)
Broken: C-H in CSc1ncccc1C 377.1, C-H in C (methane) 438.0
Formed: C-C in CCc1cccnc1SC 324.3, H-H in [H][H] (hydrogen) 435.4
ΔH = 815.1 - 759.7 = 55.4 kJ/mol

Cc1cccnc1C=O + S (hydrogen sulfide) → O=Cc1ncccc1S + C (methane)
Broken: C-C in Cc1cccnc1C=O 440.4, S-H in S (hydrogen sulfide) 380.5
Formed: C-S in O=Cc1ncccc1S 379.5, C-H in C (methane) 438.0
ΔH = 820.9 - 817.5 = 3.4 kJ/mol

Cc1cccnc1F + BrBr (bromine) → CBr (bromomethane) + Fc1ncccc1Br
Broken: C-C in Cc1cccnc1F 444.9, Br-Br in BrBr (bromine) 192.5
Formed: C-Br in CBr (bromomethane) 293.5, C-Br in Fc1ncccc1Br 339.9
ΔH = 637.4 - 633.4 = 4.0 kJ/mol